Computed enthalpies of isomers (gas phase, 298.15 K)

**C12H14N2O2S (±0.3 kcal/mol)**

isomer	relative enthalpy (kcal/mol)
C=C[C@H](N/C=C\SC)c1ccc([N+](=O)[O-])cc1	0.0
C=C[C@H](N/C=C/SC)c1ccc([N+](=O)[O-])cc1	0.5

**C12H13NO4 (±0.7 kcal/mol)**

isomer	relative enthalpy (kcal/mol)
C=C[C@H](OC(=O)COC(C)=O)c1ccncc1	23.4
Nc1ccc(COC(=O)/C=C\CC(=O)O)cc1	5.7
C=CCC[C@H](C(=O)O)c1ccc([N+](=O)[O-])cc1	74.4
O=C[C@H](/C=C\CCO)c1ccc([N+](=O)[O-])cc1	99.9
C=C[C@H](OC(=O)C[N+](=O)[O-])c1ccc(C)cc1	86.0
COC(=O)CC(=O)c1cccc(NC(C)=O)c1	0.0
CC(=O)CC[C@H](C=O)c1ccc([N+](=O)[O-])cc1	80.1
Nc1ccc(CC(=O)/C=C(\O)CC(=O)O)cc1	0.3

**C12H16F2O2 (±0.7 kcal/mol)**

isomer	relative enthalpy (kcal/mol)
COC(CCc1ccccc1)(OC)C(F)F	0.3
CCc1cc(F)cc(F)c1COCCCO	0.0